Electron affinities of radicals, calculated (gas phase, 298.15 K, from a machine-learned potential, ±3 kJ/mol):

radical,anion,electron affinity (kJ/mol)
Cc1ccc2c(c1)[N]C(Cc1ccccc1)=N2,Cc1ccc2nc(Cc3ccccc3)[n-]c2c1,298